Reaction enthalpies from bond strengths (calculated, isolated molecules, 298.15 K, bond dissociation enthalpies in kcal/mol, machine-learned potential, ±0.6 kcal/mol)

CC(C)CC=Cc1cccc(Br)c1 + OO → CC(O)CC=Cc1cccc(Br)c1 + CO: ΔH -49.8 kcal/mol
  broken: C-C in CC(C)CC=Cc1cccc(Br)c1 88.9, O-O in OO 50.1
  formed: C-O in CC(O)CC=Cc1cccc(Br)c1 97.0, C-O in CO 91.8

CC(C)CC=Cc1cccc(C#N)c1 + N → N#Cc1cccc(N)c1 + C=CCC(C)C: ΔH 8.5 kcal/mol
  broken: C-C in CC(C)CC=Cc1cccc(C#N)c1 117.7, N-H in N 107.2
  formed: C-N in N#Cc1cccc(N)c1 105.3, C-H in C=CCC(C)C 111.1

CC(C)CC=Cc1cccc(C(C)C)c1 + C → CC + CCc1cccc(C=CCC(C)C)c1: ΔH 3.9 kcal/mol
  broken: C-C in CC(C)CC=Cc1cccc(C(C)C)c1 76.8, C-H in C 104.7
  formed: C-C in CC 90.0, C-H in CCc1cccc(C=CCC(C)C)c1 87.6

CC(C)CC=Cc1cccc(C2CC2)c1 + CCl → CCC=Cc1cccc(C2CC2)c1 + CC(C)Cl: ΔH -3.2 kcal/mol
  broken: C-C in CC(C)CC=Cc1cccc(C2CC2)c1 69.9, C-Cl in CCl 83.6
  formed: C-C in CCC=Cc1cccc(C2CC2)c1 71.4, C-Cl in CC(C)Cl 85.3